Geometry and vibrations (calculated, isolated molecules, Å, at the energy minimum)

CO[C@@H]1CCC[C@@H]2[C@@H]1N[C@@H](S(N)(=O)=O)C[C@@H]2C, C11H22N2O3S

Harmonic vibrations (cm^-1): 43, 54, 62, 87, 115, 130, 154, 170, 194, 204, 221, 239, 266, 283, 294, 307, 340, 350, 381, 397, 417, 444, 487, 509, 513, 546, 574, 608, 611, 647, 697, 796, 827, 845, 870, 877, 889, 908, 914, 927, 957, 993, 1007, 1025, 1045, 1067, 1075, 1090, 1095, 1119, 1128, 1143, 1148, 1160, 1177, 1186, 1189, 1216, 1221, 1231, 1254, 1260, 1282, 1304, 1315, 1322, 1343, 1352, 1370, 1375, 1376, 1384, 1392, 1396, 1400, 1406, 1415, 1423, 1477, 1483, 1489, 1492, 1497, 1500, 1507, 1510, 1516, 1518, 1581, 2998, 3004, 3009, 3016, 3023, 3026, 3033, 3039, 3040, 3042, 3063, 3065, 3075, 3082, 3090, 3099, 3108, 3121, 3140, 3478, 3534, 3651
Zero-point energy: 9.308 eV
Entropy at 298.15 K (vibrations below 60 cm^-1 counted as 60): 551.8 J/(mol K)
Rotational constants (GHz): 0.692, 0.297, 0.232

39
CO[C@@H]1CCC[C@@H]2[C@@H]1N[C@@H](S(N)(=O)=O)C[C@@H]2C
C -3.37 -1.36 -0.94
O -2.27 -0.73 -0.33
C -1.09 -1.53 -0.35
C -1.11 -2.60 0.74
C -1.15 -1.97 2.13
C 0.02 -1.01 2.32
C 0.03 0.07 1.24
C 0.08 -0.57 -0.15
N 0.07 0.41 -1.23
C 1.12 1.39 -1.06
S 0.99 2.55 -2.41
N 1.32 1.60 -3.71
O -0.37 3.00 -2.44
O 2.07 3.49 -2.33
C 1.08 2.13 0.27
C 1.14 1.12 1.42
C 2.54 0.52 1.56
H -4.19 -0.65 -0.93
H -3.68 -2.26 -0.40
H -3.15 -1.63 -1.98
H -0.99 -1.99 -1.34
H -1.96 -3.27 0.59
H -0.21 -3.20 0.63
H -1.13 -2.75 2.89
H -2.09 -1.42 2.25
H -0.01 -0.55 3.31
H 0.96 -1.58 2.27
H -0.93 0.60 1.30
H 1.00 -1.16 -0.25
H -0.83 0.89 -1.21
H 2.09 0.90 -1.21
H 1.85 2.12 -4.39
H 0.49 1.18 -4.09
H 1.90 2.84 0.34
H 0.14 2.69 0.32
H 0.93 1.66 2.35
H 2.62 -0.08 2.47
H 2.80 -0.13 0.72
H 3.28 1.31 1.61

CO[C@@H]1CCC[C@@H]2[C@@H]1N[C@H](S(N)(=O)=O)C[C@@H]2C, C11H22N2O3S

Harmonic vibrations (cm^-1): 33, 47, 62, 87, 98, 131, 136, 180, 206, 212, 242, 268, 286, 297, 310, 311, 327, 359, 376, 398, 435, 457, 476, 480, 519, 549, 558, 578, 602, 646, 694, 778, 809, 826, 843, 876, 889, 914, 932, 935, 944, 993, 1005, 1026, 1059, 1066, 1076, 1088, 1094, 1116, 1137, 1143, 1161, 1167, 1182, 1186, 1194, 1217, 1220, 1236, 1257, 1280, 1287, 1315, 1322, 1335, 1344, 1355, 1368, 1370, 1374, 1386, 1390, 1399, 1401, 1403, 1416, 1417, 1477, 1487, 1492, 1498, 1500, 1506, 1507, 1516, 1520, 1522, 1578, 2982, 2985, 2998, 3004, 3017, 3025, 3030, 3034, 3035, 3042, 3050, 3066, 3072, 3085, 3092, 3099, 3116, 3122, 3139, 3535, 3539, 3656
Zero-point energy: 9.312 eV
Entropy at 298.15 K (vibrations below 60 cm^-1 counted as 60): 550.8 J/(mol K)
Rotational constants (GHz): 0.669, 0.298, 0.227

39
CO[C@@H]1CCC[C@@H]2[C@@H]1N[C@H](S(N)(=O)=O)C[C@@H]2C
C -1.95 -2.07 2.61
O -1.47 -1.17 1.62
C -0.06 -1.03 1.61
C 0.43 -0.23 2.81
C -0.14 1.18 2.79
C 0.28 1.89 1.51
C -0.16 1.12 0.27
C 0.30 -0.34 0.31
N -0.26 -1.13 -0.79
C -0.56 -0.38 -1.99
S -0.55 -1.54 -3.35
N 0.99 -2.12 -3.31
O -0.67 -0.83 -4.59
O -1.48 -2.57 -3.01
C 0.44 0.74 -2.17
C 0.29 1.79 -1.06
C 1.59 2.57 -0.97
H -1.83 -1.67 3.61
H -1.42 -3.03 2.54
H -3.00 -2.23 2.41
H 0.39 -2.03 1.61
H 1.53 -0.19 2.77
H 0.18 -0.75 3.74
H -1.23 1.13 2.85
H 0.21 1.73 3.66
H 1.37 1.98 1.51
H -0.12 2.90 1.48
H -1.26 1.09 0.27
H 1.40 -0.36 0.23
H -1.11 -1.57 -0.45
H -1.58 0.01 -2.03
H 1.07 -2.95 -2.75
H 1.34 -2.23 -4.25
H 0.31 1.20 -3.15
H 1.44 0.31 -2.14
H -0.50 2.49 -1.35
H 2.41 1.93 -0.62
H 1.52 3.42 -0.29
H 1.86 2.95 -1.95